# Geometry, calculated (gas phase, Å, at the energy minimum)

48
C17H27NO2S
H 1.884 5.851 2.831
C 1.194 -0.152 -2.583
C 1.508 1.066 2.091
C 1.565 5.432 3.783
C 0.029 -2.007 -1.544
H 2.229 -1.490 -3.994
C -0.662 2.262 1.707
O -2.921 -4.745 -3.999
S -1.670 -1.565 -2.058
H 0.442 0.564 -2.912
N -0.031 0.250 -0.481
C 0.874 -2.581 -2.674
H 1.770 -3.025 -2.233
H 1.529 -0.998 1.456
H 0.360 -3.364 -3.229
C -0.379 -0.119 0.890
H 0.528 -1.241 -4.341
C 0.772 -0.706 -1.214
H 1.084 6.218 4.364
C -2.942 -5.236 -2.729
H 1.936 1.454 1.162
H -2.384 -2.922 -4.833
H 0.181 1.771 3.620
H -0.316 2.706 0.770
H -0.039 -2.680 -0.689
H -2.451 -4.409 -0.777
C 0.606 4.289 3.555
C -2.464 -3.470 -3.913
H -3.285 -6.249 -2.625
H 2.446 5.089 4.321
H 1.678 -1.011 -0.667
C -1.345 0.917 1.454
C 0.814 -0.270 1.842
H 2.334 0.951 2.792
H -0.289 4.645 3.035
H -2.181 1.038 0.767
C 1.250 -1.366 -3.536
C -2.522 -4.302 -1.845
H 0.419 1.156 -0.503
H 0.285 3.855 4.510
H -1.745 0.540 2.399
O 1.272 3.304 2.789
C 0.539 2.101 2.632
C -2.204 -3.134 -2.622
H 0.446 -0.672 2.790
H -1.384 2.959 2.134
H -0.905 -1.075 0.824
H 2.147 0.370 -2.515

Structure: CCO[C@H]1CC[C@@H](N[C@@H]2CCC[C@@H]2Sc2ccoc2)CC1

48
C17H27NO2S
H -5.922 -1.753 -3.014
C 3.696 0.037 2.450
H 1.044 1.338 -1.889
H -4.045 -0.967 1.123
C 1.619 0.591 1.312
C -1.312 -2.159 -0.614
C -4.497 -0.801 -1.710
C -2.776 -1.808 -0.409
C 3.916 2.873 -1.555
H 2.077 -1.412 2.081
H -2.228 0.282 2.308
H -0.346 -1.211 1.790
H -3.389 -2.704 -0.557
C -4.862 -1.823 -2.768
N 0.184 0.751 1.415
H -4.283 -1.648 -3.673
O 4.063 2.261 -2.754
C 2.697 2.602 -1.017
H -5.098 -0.950 -0.807
C -0.618 -0.421 1.079
C 2.907 1.578 -2.988
O -3.116 -0.837 -1.394
H 1.929 2.279 2.570
H 1.953 0.270 0.313
C 3.797 1.454 1.836
H 4.349 2.155 2.458
H 4.329 -0.661 1.904
C 2.034 1.749 -1.968
C -0.410 -0.960 -0.338
H 4.740 3.474 -1.214
C 2.349 1.889 1.639
C -2.086 -0.075 1.288
H -2.811 -2.063 1.713
H -0.101 1.531 0.829
H 4.029 0.027 3.486
H -0.647 -0.164 -1.050
C -3.001 -1.258 0.997
H 1.690 -0.190 3.292
H -1.171 -2.520 -1.633
H 4.293 1.414 0.865
H -1.055 -2.977 0.065
H 0.632 -1.242 -0.495
H -4.699 0.206 -2.073
H 2.864 1.035 -3.913
H -2.343 0.749 0.615
C 2.208 -0.363 2.347
H -4.663 -2.838 -2.425
S 2.075 3.259 0.481

Structure: CCO[C@H]1CC[C@@H](N[C@@H]2CCC[C@H]2Sc2ccoc2)CC1

48
C17H27NO2S
C 0.713 -1.009 1.982
H 2.861 -1.946 -2.176
H 0.070 -0.032 -4.118
H -1.742 -1.686 3.062
C -3.165 -0.628 4.659
H -1.578 -0.843 -0.593
H -3.126 -0.601 1.333
C 1.087 0.121 -3.749
H 2.049 -1.364 -0.123
C 0.890 -1.189 -1.768
H -4.991 -1.767 4.705
H 0.199 0.905 -1.903
H -2.554 -1.408 5.128
H 0.186 -0.512 4.024
H 1.763 -0.728 2.090
H 0.361 0.362 0.386
C -2.074 -0.331 1.436
C 1.024 0.276 -2.235
C 1.800 4.754 -2.307
H -4.073 -1.962 3.213
C 1.937 -1.146 -3.983
H -2.004 0.748 1.272
H -0.030 0.810 2.887
H -1.328 -2.157 0.545
H 1.484 1.006 -4.244
H -4.972 -0.468 3.503
C 2.408 2.621 -2.093
C -0.137 -0.271 3.011
H -3.486 0.057 5.443
H 0.784 3.531 -0.819
N 1.073 -1.494 -0.365
H 0.650 -2.089 2.147
C -1.224 -1.076 0.412
O 2.801 4.521 -3.200
H 2.964 -0.876 -4.222
C 3.152 3.219 -3.060
C 1.882 -1.940 -2.660
C 0.251 -0.721 0.561
C -4.372 -1.244 3.976
H 1.581 -2.976 -2.793
H 3.941 2.860 -3.695
H -0.122 -1.492 -2.049
C -1.608 -0.617 2.854
H 1.551 -1.723 -4.820
O -2.367 0.145 3.784
H 1.406 5.753 -2.296
C 1.518 3.637 -1.599
S 2.564 0.971 -1.541

Structure: CCO[C@H]1CC[C@H](N[C@@H]2CCC[C@@H]2Sc2ccoc2)CC1